# Geometry (computed, gas phase, Å, at the energy minimum)

25
C10H9NO4S
O 3.2988 -1.8670 3.3795
C 0.2858 0.8837 0.6370
C -0.3704 1.7885 -0.3773
C -0.4927 0.2401 1.6021
H -0.9836 2.5354 0.1245
H -2.9667 -0.1348 -2.0963
C 1.6609 0.6595 0.6086
N 2.0886 -1.7097 3.4490
H 0.2786 0.6042 -2.7602
H -2.1113 -1.6601 -5.0390
C -0.7448 0.4218 -2.4759
H -1.5616 0.4024 1.6164
S -0.9553 -1.0546 -4.7476
O -2.8044 -0.6142 -2.9691
C -1.2824 0.9759 -1.2713
C -1.5512 -0.3538 -3.2657
H 0.3893 2.2925 -0.9723
O 1.3616 -2.2480 4.2705
C 1.4628 -0.8088 2.4735
H 3.3256 -0.3720 1.5253
O -2.4587 0.7810 -0.9138
H 2.2693 1.1542 -0.1362
H -0.4923 -1.1168 3.2808
C 0.0908 -0.6109 2.5280
C 2.2631 -0.1883 1.5295

Structure: O=C(/C=C(\O)S)Cc1ccc([N+](=O)[O-])cc1

17
C5H4F3NO4
H -0.3078 0.9309 2.2358
H -2.2435 -1.6374 -0.2508
N 1.8081 2.5247 0.5190
O -1.2222 -0.2361 1.4974
F 0.0751 -2.8922 -0.0147
F -0.9807 -3.1319 -1.8783
O 0.4050 1.6195 2.1306
C -0.3930 -2.2399 -1.0801
O 2.2350 3.2241 1.4150
H 0.6218 0.7586 -1.0704
C -0.7918 -0.2078 0.3431
H -1.6490 -0.6219 -1.5877
C 0.7457 1.5499 0.8772
F 0.6602 -1.7440 -1.7399
C -1.3693 -1.1583 -0.6821
C 0.2457 0.7209 -0.0641
O 2.1611 2.5410 -0.6499

Structure: O=C(/C=C(\O)[N+](=O)[O-])CC(F)(F)F

21
C7H9NO4
O -0.1222 1.7351 0.9751
H 0.1076 0.4628 -3.0659
H 2.2917 -0.7876 -3.1196
C 2.1522 -0.0445 -2.3503
C -1.9280 -0.1392 1.7854
C 0.1630 0.5436 0.8162
O -3.9564 -0.7713 2.6808
N -2.9032 -1.1689 2.2252
C 1.1512 -0.3302 -1.2692
H 0.8652 1.7359 -2.0066
H 1.9298 -0.6498 0.7113
H 2.0940 1.0135 0.1133
H -1.6027 1.6516 1.6599
O -2.5659 -2.3358 2.0903
C 0.8460 0.7012 -2.3168
C -0.7551 -0.5091 1.2333
H 3.0445 0.4941 -2.0681
C 1.4421 0.1416 0.1389
H -0.5204 -1.5521 1.1143
O -2.3489 1.0755 1.9961
H 0.6154 -1.2668 -1.3434

Structure: O=C(/C=C(\O)[N+](=O)[O-])CC1CC1